# Proton affinities, computed (isolated molecules, 298.15 K, ±0.5 kcal/mol)

## CC1CSC(N(C)c2nc[nH]n2)C1

ion formed: atom | proton affinity (kcal/mol)
CC1CSC(N(C)c2n[nH]c[nH+]2)C1: N | 228.0
CC1CSC(N(C)c2nc[nH][nH+]2)C1: N | 224.3
CC1CSC([NH+](C)c2nc[nH]n2)C1: N | 224.1
CC1C[SH+]C(N(C)c2nc[nH]n2)C1: S | 217.2

## N#Cn1cncn1

N#Cn1c[nH+]cn1: N | 195.1
N#Cn1cnc[nH+]1: N | 184.5
[NH+]#Cn1cncn1: N | 176.9

## NC(=O)C1COC(N)C1

NC(=O)C1COC([NH3+])C1: N | 232.7